Calculated positions (Å) and forces (eV/Å, ±0.009), distorted molecules. Atoms in the order of the SMILES, hydrogens last

COC[C@@H]1N[C@H]1C(C)=O:

Energy above the relaxed shape: 0.413 eV

| atom | x (Å) | y (Å) | z (Å) | Fx (eV/Å) | Fy (eV/Å) | Fz (eV/Å) |
| --- | --- | --- | --- | --- | --- | --- |
| C1 | 0.784 | -2.588 | 1.949 | -1.872 | -1.221 | 2.172 |
| O2 | 0.309 | -1.735 | 0.979 | -0.177 | 0.728 | -0.674 |
| C3 | 0.052 | -0.429 | 1.466 | 2.989 | -0.206 | 1.285 |
| C4 | -0.317 | 0.458 | 0.373 | -1.370 | -0.329 | -2.286 |
| N5 | -1.180 | -0.113 | -0.706 | 0.259 | 0.038 | 0.143 |
| C6 | 0.210 | 0.272 | -1.029 | -0.517 | 0.394 | 1.114 |
| C7 | 0.458 | 1.477 | -1.891 | 0.381 | -1.099 | -0.037 |
| C8 | -0.703 | 2.346 | -2.163 | 0.434 | 2.315 | 1.138 |
| O9 | 1.570 | 1.661 | -2.345 | -0.187 | 0.133 | 0.123 |
| H10 | 1.689 | -2.286 | 2.418 | 1.143 | 0.480 | 0.001 |
| H11 | 0.869 | -3.607 | 1.576 | 0.127 | 0.247 | -0.364 |
| H12 | 0.055 | -2.672 | 2.835 | 0.621 | 0.185 | -1.109 |
| H13 | 1.012 | -0.003 | 1.975 | -1.348 | -0.714 | -0.671 |
| H14 | -0.699 | -0.459 | 2.228 | -0.679 | -0.057 | 0.490 |
| H15 | -0.697 | 1.417 | 0.650 | 0.165 | 0.557 | 0.293 |
| H16 | -1.242 | -1.134 | -0.589 | 0.305 | 0.618 | -0.072 |
| H17 | 0.926 | -0.510 | -1.090 | 0.558 | -0.467 | -0.306 |
| H18 | -1.450 | 1.861 | -2.715 | -1.028 | -0.898 | -0.635 |
| H19 | -0.362 | 3.231 | -2.726 | -0.129 | -0.365 | 0.304 |
| H20 | -1.162 | 2.687 | -1.195 | 0.325 | -0.339 | -0.910 |

Bond to hydrogen, length, relaxed length, force on H away from its neighbour:
C1–H10 1.063 1.092 1.110
C1–H11 1.088 1.086 -0.097
C1–H12 1.150 1.095 -1.261
C3–H13 1.167 1.096 -1.662
C3–H14 1.070 1.098 0.827
C4–H15 1.068 1.084 0.517
N5–H16 1.030 1.016 -0.639
C6–H17 1.062 1.082 0.738
C8–H18 1.048 1.088 1.483
C8–H19 1.103 1.086 -0.488
C8–H20 1.124 1.089 -1.019

CNC(=S)Nc1ccc(C(F)(F)F)cc1:

Energy above the relaxed shape: 7.396 eV

| atom | x (Å) | y (Å) | z (Å) | Fx (eV/Å) | Fy (eV/Å) | Fz (eV/Å) |
| --- | --- | --- | --- | --- | --- | --- |
| C1 | -3.437 | 1.919 | -0.568 | 2.698 | 6.217 | 5.451 |
| N2 | -2.370 | 1.085 | -0.051 | -0.783 | 4.465 | -4.901 |
| C3 | -2.654 | 0.080 | 0.603 | 1.891 | -7.298 | 4.108 |
| S4 | -4.129 | -0.166 | 1.215 | -0.914 | -1.173 | 0.908 |
| N5 | -1.461 | -0.935 | 0.821 | -4.200 | 2.910 | 0.274 |
| C6 | -0.122 | -0.618 | 0.453 | -2.324 | 0.815 | 0.993 |
| C7 | 0.584 | 0.594 | 0.490 | 1.793 | -6.976 | -1.254 |
| C8 | 2.028 | 0.451 | 0.280 | -9.986 | 14.763 | 3.912 |
| C9 | 2.573 | -0.546 | -0.075 | 2.884 | -13.144 | -4.329 |
| C10 | 3.889 | -0.532 | -0.466 | 7.895 | 1.228 | -3.713 |
| F11 | 4.633 | 0.599 | 0.065 | -1.625 | -3.178 | -1.085 |
| F12 | 4.085 | -0.311 | -1.992 | -0.883 | -0.541 | 3.855 |
| F13 | 4.610 | -1.708 | -0.281 | -1.339 | 2.464 | 0.080 |
| C14 | 1.816 | -1.823 | -0.351 | -0.121 | 3.409 | 1.929 |
| C15 | 0.493 | -1.724 | -0.012 | 2.061 | -5.703 | -1.698 |
| H16 | -2.960 | 2.865 | -1.058 | -0.441 | -1.715 | 0.941 |
| H17 | -4.276 | 1.748 | -1.151 | -1.520 | -1.920 | -0.477 |
| H18 | -3.714 | 2.386 | 0.809 | -0.417 | -0.765 | -4.299 |
| H19 | -1.623 | 1.092 | -0.654 | 2.504 | -0.190 | -1.202 |
| H20 | -1.914 | -1.798 | 1.280 | 1.879 | 1.697 | -1.154 |
| H21 | 0.095 | 1.337 | 0.886 | -1.797 | 4.576 | 1.870 |
| H22 | 2.246 | 1.553 | 0.327 | 1.903 | -1.594 | -0.024 |
| H23 | 2.232 | -2.770 | -0.570 | 0.710 | -0.385 | -0.478 |
| H24 | -0.012 | -2.754 | -0.111 | 0.135 | 2.039 | 0.294 |

Bond to hydrogen, length, relaxed length, force on H away from its neighbour:
C1–H16 1.167 1.086 -1.965
C1–H17 1.036 1.089 1.817
C1–H18 1.480 1.086 -4.163
N2–H19 0.960 1.006 2.702
N5–H20 1.077 1.006 -2.641
C7–H21 0.974 1.080 5.155
C8–H22 1.124 1.081 -1.194
C14–H23 1.057 1.080 0.723
C15–H24 1.151 1.082 -1.909

C=C[C@@H](Br)O/C=C/C=O:

Energy above the relaxed shape: 0.378 eV

| atom | x (Å) | y (Å) | z (Å) | Fx (eV/Å) | Fy (eV/Å) | Fz (eV/Å) |
| --- | --- | --- | --- | --- | --- | --- |
| C1 | 0.062 | 2.057 | 2.302 | 0.376 | 1.449 | -0.617 |
| C2 | 0.599 | 2.064 | 1.066 | -0.744 | 0.047 | 1.424 |
| C3 | 0.562 | 0.917 | 0.138 | 0.345 | -0.406 | 0.100 |
| Br4 | 2.441 | 0.423 | -0.233 | 0.096 | 0.013 | -0.145 |
| O5 | -0.084 | -0.186 | 0.710 | 0.571 | 2.318 | 1.617 |
| C6 | -0.479 | -1.164 | -0.047 | -0.554 | -1.237 | -1.167 |
| C7 | -0.261 | -1.332 | -1.342 | -0.276 | -1.021 | -2.046 |
| C8 | -0.857 | -2.565 | -2.029 | 1.600 | 3.600 | 3.305 |
| O9 | -0.695 | -2.782 | -3.163 | 0.201 | -1.052 | -3.691 |
| H10 | -0.467 | 1.235 | 2.699 | -0.317 | -0.864 | 0.278 |
| H11 | 0.068 | 2.978 | 2.915 | 0.178 | -0.702 | -0.502 |
| H12 | 1.067 | 2.971 | 0.732 | 0.221 | 0.027 | -0.384 |
| H13 | 0.155 | 1.179 | -0.835 | -0.097 | -0.139 | -0.020 |
| H14 | -1.061 | -1.887 | 0.487 | -0.168 | -0.267 | 0.379 |
| H15 | 0.316 | -0.667 | -1.993 | -0.212 | -0.273 | 0.412 |
| H16 | -1.373 | -3.175 | -1.351 | -1.219 | -1.495 | 1.058 |

Bond to hydrogen, length, relaxed length, force on H away from its neighbour:
C1–H10 1.055 1.079 0.937
C1–H11 1.106 1.079 -0.862
C2–H12 1.074 1.081 0.239
C3–H13 1.087 1.089 0.021
C6–H14 1.071 1.082 0.461
C7–H15 1.095 1.079 -0.522
C8–H16 1.048 1.106 2.155

Clc1ccc(-c2cc(Cl)on2)cc1:

Energy above the relaxed shape: 0.332 eV

| atom | x (Å) | y (Å) | z (Å) | Fx (eV/Å) | Fy (eV/Å) | Fz (eV/Å) |
| --- | --- | --- | --- | --- | --- | --- |
| Cl1 | 4.264 | 0.865 | -1.344 | 1.003 | 0.107 | -0.286 |
| C2 | 2.658 | 0.540 | -0.923 | -0.259 | 0.938 | -0.943 |
| C3 | 2.379 | -0.026 | 0.280 | 0.878 | -1.520 | 2.163 |
| C4 | 1.085 | -0.278 | 0.669 | -1.828 | 0.325 | -0.525 |
| C5 | -0.016 | 0.122 | -0.171 | 2.347 | -1.229 | 1.682 |
| C6 | -1.387 | -0.157 | 0.222 | 1.938 | -0.033 | 0.830 |
| C7 | -1.848 | -0.781 | 1.401 | 0.220 | -0.591 | 0.676 |
| C8 | -3.188 | -0.744 | 1.223 | 0.395 | -0.432 | 0.813 |
| Cl9 | -4.441 | -1.302 | 2.194 | -0.286 | -0.124 | 0.189 |
| O10 | -3.522 | -0.167 | 0.097 | -0.151 | 0.698 | -1.027 |
| N11 | -2.321 | 0.239 | -0.543 | -2.360 | 0.349 | -1.189 |
| C12 | 0.338 | 0.686 | -1.363 | -1.722 | 1.448 | -2.305 |
| C13 | 1.639 | 0.949 | -1.768 | -0.222 | -0.517 | 0.754 |
| H14 | 3.198 | -0.373 | 0.957 | -0.701 | 0.504 | -0.795 |
| H15 | 0.883 | -0.784 | 1.605 | 0.124 | 0.126 | -0.046 |
| H16 | -1.276 | -1.229 | 2.212 | -0.397 | 0.265 | -0.359 |
| H17 | -0.493 | 1.014 | -2.047 | 0.948 | -0.405 | 0.751 |
| H18 | 1.847 | 1.457 | -2.683 | 0.074 | 0.090 | -0.382 |

Bond to hydrogen, length, relaxed length, force on H away from its neighbour:
C3–H14 1.118 1.080 -1.152
C4–H15 1.083 1.081 -0.122
C7–H16 1.089 1.074 -0.585
C12–H17 1.125 1.079 -1.275
C13–H18 1.067 1.078 0.385

CS(=O)(=O)C[C@@H](C=O)c1ccc(F)cc1:

Energy above the relaxed shape: 5.811 eV

| atom | x (Å) | y (Å) | z (Å) | Fx (eV/Å) | Fy (eV/Å) | Fz (eV/Å) |
| --- | --- | --- | --- | --- | --- | --- |
| C1 | 1.149 | 0.835 | -2.059 | -4.699 | -4.984 | 3.965 |
| S2 | -0.422 | 1.706 | -2.066 | 0.998 | -5.250 | 5.256 |
| O3 | -0.368 | 2.771 | -1.163 | 0.276 | 2.115 | 1.396 |
| O4 | -0.887 | 1.842 | -3.336 | -1.457 | 0.928 | -5.375 |
| C5 | -1.450 | 0.395 | -1.317 | -2.864 | -3.082 | -0.696 |
| C6 | -1.548 | 0.153 | 0.226 | 4.458 | 4.103 | -1.575 |
| C7 | -2.643 | -0.609 | 0.660 | 0.540 | -0.010 | 5.615 |
| O8 | -3.434 | -1.231 | 0.105 | -3.866 | -2.984 | -5.081 |
| C9 | -0.146 | -0.212 | 0.866 | -4.964 | 0.336 | -2.162 |
| C10 | 0.655 | 0.715 | 1.434 | 1.297 | -1.246 | 1.565 |
| C11 | 1.856 | 0.153 | 1.949 | -1.876 | 7.083 | 1.059 |
| C12 | 2.180 | -1.109 | 1.858 | 0.789 | -0.513 | -1.489 |
| F13 | 3.403 | -1.302 | 2.260 | 1.951 | -1.983 | 0.868 |
| C14 | 1.431 | -1.952 | 1.106 | -1.031 | -1.745 | 0.822 |
| C15 | 0.139 | -1.514 | 0.699 | 14.162 | 13.491 | 9.993 |
| H16 | 1.718 | 1.487 | -2.397 | 5.747 | 5.563 | -3.391 |
| H17 | 1.101 | -0.075 | -2.618 | -0.237 | -0.169 | -0.837 |
| H18 | 1.511 | 0.503 | -1.055 | -0.737 | 0.761 | -0.504 |
| H19 | -2.583 | 0.579 | -1.640 | 2.416 | -0.089 | 0.303 |
| H20 | -1.234 | -0.703 | -1.745 | -0.095 | 2.612 | 0.207 |
| H21 | -1.691 | 1.173 | 0.565 | -0.503 | 0.327 | 0.641 |
| H22 | -2.845 | -0.732 | 1.745 | 1.255 | 1.057 | 0.637 |
| H23 | 0.258 | 1.691 | 1.651 | 0.532 | 0.335 | -0.190 |
| H24 | 2.519 | 0.875 | 2.472 | -0.272 | -0.861 | -0.373 |
| H25 | 1.746 | -2.999 | 1.098 | -0.296 | 0.271 | -0.541 |
| H26 | -0.226 | -2.141 | 0.339 | -11.523 | -16.065 | -10.113 |

Bond to hydrogen, length, relaxed length, force on H away from its neighbour:
C1–H16 0.929 1.087 8.658
C1–H17 1.069 1.087 0.592
C1–H18 1.118 1.086 -0.917
C5–H19 1.192 1.090 -2.391
C5–H20 1.198 1.089 -2.485
C6–H21 1.084 1.093 0.574
C7–H22 1.110 1.103 0.277
C10–H23 1.076 1.082 0.069
C11–H24 1.111 1.080 -0.897
C14–H25 1.093 1.079 -0.341
C15–H26 0.810 1.083 22.125

CCCC(=O)C(=O)CCC(=O)O:

Energy above the relaxed shape: 1.829 eV

| atom | x (Å) | y (Å) | z (Å) | Fx (eV/Å) | Fy (eV/Å) | Fz (eV/Å) |
| --- | --- | --- | --- | --- | --- | --- |
| C1 | -2.364 | 0.311 | -1.305 | -0.025 | -0.028 | -0.020 |
| C2 | -1.641 | -1.029 | -1.302 | 0.015 | 0.011 | -0.002 |
| C3 | -1.674 | -1.716 | 0.071 | 0.375 | -0.138 | -0.057 |
| C4 | -1.003 | -0.869 | 1.109 | -1.249 | 0.816 | 0.335 |
| O5 | -1.571 | -0.311 | 2.023 | -1.425 | 0.120 | 0.897 |
| C6 | 0.387 | -0.540 | 1.109 | 5.987 | -8.939 | -6.810 |
| O7 | 1.171 | -1.544 | 0.411 | -3.932 | 4.783 | 3.423 |
| C8 | 1.133 | 0.487 | 1.679 | 0.167 | 2.749 | 1.763 |
| C9 | 2.416 | 0.901 | 0.989 | -0.025 | -0.311 | -0.269 |
| C10 | 2.140 | 1.336 | -0.424 | -0.092 | -0.046 | -0.116 |
| O11 | 1.052 | 1.355 | -0.943 | 0.046 | 0.059 | 0.058 |
| O12 | 3.260 | 1.709 | -1.066 | 0.004 | -0.009 | 0.051 |
| H13 | -2.395 | 0.730 | -2.310 | 0.006 | 0.004 | 0.018 |
| H14 | -1.861 | 1.033 | -0.664 | 0.002 | 0.014 | 0.003 |
| H15 | -3.390 | 0.201 | -0.950 | 0.003 | 0.012 | -0.008 |
| H16 | -0.605 | -0.892 | -1.612 | 0.009 | -0.017 | 0.030 |
| H17 | -2.100 | -1.705 | -2.024 | -0.023 | 0.002 | 0.021 |
| H18 | -2.701 | -1.884 | 0.394 | 0.051 | 0.069 | 0.073 |
| H19 | -1.148 | -2.670 | 0.010 | -0.024 | 0.030 | -0.009 |
| H20 | 0.407 | 1.297 | 1.706 | 0.265 | 0.674 | 0.415 |
| H21 | 1.329 | 0.207 | 2.717 | 0.023 | 0.160 | 0.119 |
| H22 | 3.128 | 0.078 | 0.949 | -0.048 | -0.005 | -0.005 |
| H23 | 2.905 | 1.724 | 1.509 | -0.102 | -0.005 | 0.079 |
| H24 | 2.995 | 1.960 | -1.960 | -0.006 | -0.004 | 0.011 |

Bond to hydrogen, length, relaxed length, force on H away from its neighbour:
C1–H13 1.089 1.089 -0.015
C1–H14 1.089 1.089 0.012
C1–H15 1.091 1.091 -0.007
C2–H16 1.090 1.090 -0.002
C2–H17 1.090 1.090 -0.005
C3–H18 1.090 1.090 -0.037
C3–H19 1.091 1.091 -0.037
C8–H20 1.088 1.088 0.335
C8–H21 1.093 1.093 0.076
C9–H22 1.089 1.089 -0.027
C9–H23 1.089 1.089 -0.012
O12–H24 0.966 0.966 -0.010